## Bond dissociation enthalpies, calculated (isolated molecules, 298.15 K, from a machine-learned potential, ±0.5 kcal/mol)

### COCN(C)C(=O)CO

bond: radicals formed | bond dissociation enthalpy (kcal/mol)
- C-O: methoxy radical (C[O]) + [CH2]N(C)C(=O)CO | 81.6
- C-C: COCN(C)[C]=O + [CH2]O | 84.2
- C-O: methyl radical ([CH3]) + CN(C[O])C(=O)CO | 84.5
- C-H: COCN(C)C(=O)[CH]O + hydrogen atom ([H]) | 84.6
- C-N: [CH2]OC + C[N]C(=O)CO | 91.6
- C-N: COC[N]C(=O)CO + methyl radical ([CH3]) | 91.7
- C-O: [CH2]C(=O)N(C)COC + hydroxyl radical ([OH]) | 93.0
- C-H: [CH2]N(COC)C(=O)CO + hydrogen atom ([H]) | 93.8
- C-H: CO[CH]N(C)C(=O)CO + hydrogen atom ([H]) | 94.7
- C-N: C[N]COC + O=[C]CO | 95.0
- C-H: [CH2]OCN(C)C(=O)CO + hydrogen atom ([H]) | 96.9
- O-H: COCN(C)C(=O)C[O] + hydrogen atom ([H]) | 109.7

### CSCC(=O)N(C)C

- C-S: C[S] + [CH2]C(=O)N(C)C | 70.2
- C-S: methyl radical ([CH3]) + CN(C)C(=O)C[S] | 75.2
- C-C: [CH2]SC + CN(C)[C]=O | 77.5
- C-H: CS[CH]C(=O)N(C)C + hydrogen atom ([H]) | 88.0
- C-N: C[N]C(=O)CSC + methyl radical ([CH3]) | 88.2
- C-N: CSC[C]=O + C[N]C | 90.9
- C-H: [CH2]N(C)C(=O)CSC + hydrogen atom ([H]) | 93.0
- C-H: [CH2]SCC(=O)N(C)C + hydrogen atom ([H]) | 94.4

### CSCC(=O)N(C)CS

- C-S: [CH2]N(C)C(=O)CSC + sulfanyl radical ([SH]) | 69.2
- C-S: C[S] + [CH2]C(=O)N(C)CS | 70.0
- C-S: methyl radical ([CH3]) + CN(CS)C(=O)C[S] | 75.5
- C-C: [CH2]SC + CN([C]=O)CS | 79.3
- C-N: C[N]C(=O)CSC + [CH2]S | 84.9
- S-H: CSCC(=O)N(C)C[S] + hydrogen atom ([H]) | 88.3
- C-H: CS[CH]C(=O)N(C)CS + hydrogen atom ([H]) | 89.7
- C-N: CSCC(=O)[N]CS + methyl radical ([CH3]) | 89.8
- C-N: CSC[C]=O + C[N]CS | 92.4
- C-H: CSCC(=O)N(C)[CH]S + hydrogen atom ([H]) | 93.5
- C-H: [CH2]N(CS)C(=O)CSC + hydrogen atom ([H]) | 94.0
- C-H: [CH2]SCC(=O)N(C)CS + hydrogen atom ([H]) | 94.6